Bond strengths (computed, gas phase, 298.15 K, ±0.5 kcal/mol)

C=COC(O)C=Cc1ccccc1

bond,radicals formed,bond dissociation enthalpy (kcal/mol)
C-C,[CH]=CC(O)OC=C + [c]1ccccc1,117.4
C-H,[CH]=COC(O)C=Cc1ccccc1 + [H],113.2
C-H,C=COC(O)C=Cc1cc[c]cc1 + [H],113.0
C-H,C=COC(O)C=Cc1c[c]ccc1 + [H],112.7
C-H,C=COC(O)C=Cc1[c]cccc1 + [H],112.1
C-H,C=COC(O)[C]=Cc1ccccc1 + [H],111.1
C-H,C=[C]OC(O)C=Cc1ccccc1 + [H],109.2
O-H,C=COC([O])C=Cc1ccccc1 + [H],106.8
C-H,C=COC(O)C=[C]c1ccccc1 + [H],104.8
C-O,[CH]=C + [O]C(O)C=Cc1ccccc1,100.0
C-C,C=CO[CH]O + [CH]=Cc1ccccc1,99.5
C-O,C=CO[CH]C=Cc1ccccc1 + [OH],80.2
C-H,C=CO[C](O)C=Cc1ccccc1 + [H],79.7
C-O,C=C[O] + O[CH]C=Cc1ccccc1,49.3

O=C1CC(CO)CN1[N+](=O)[O-]

bond,radicals formed,bond dissociation enthalpy (kcal/mol)
O-H,[O]CC1CC(=O)N([N+](=O)[O-])C1 + [H],105.9
C-H,O=C1C[C](CO)CN1[N+](=O)[O-] + [H],98.6
C-H,O=C1CC(CO)[CH]N1[N+](=O)[O-] + [H],95.6
C-H,O=C1[CH]C(CO)CN1[N+](=O)[O-] + [H],95.4
C-H,O=C1CC([CH]O)CN1[N+](=O)[O-] + [H],95.0
C-O,[CH2]C1CC(=O)N([N+](=O)[O-])C1 + [OH],94.8
C-C,O=C1C[CH]CN1[N+](=O)[O-] + [CH2]O,86.0
N-N,O=C1CC(CO)C[N]1 + O=[N+][O-],46.5

CC(C)c1cncc(CO)c1

bond,radicals formed,bond dissociation enthalpy (kcal/mol)
C-H,CC(C)c1[c]c(CO)cnc1 + [H],112.0
C-H,CC(C)c1cn[c]c(CO)c1 + [H],107.0
C-H,CC(C)c1[c]ncc(CO)c1 + [H],106.4
O-H,CC(C)c1cncc(C[O])c1 + [H],105.3
C-H,[CH2]C(C)c1cncc(CO)c1 + [H],101.8
C-C,C[CH]C + OCc1c[c]cnc1,101.6
C-C,CC(C)c1c[c]cnc1 + [CH2]O,99.4
C-H,C[C](C)c1cncc(CO)c1 + [H],87.1
C-H,CC(C)c1cncc([CH]O)c1 + [H],83.5
C-O,[CH2]c1cncc(C(C)C)c1 + [OH],81.6
C-C,[CH3] + C[CH]c1cncc(CO)c1,76.8

CC(=O)Oc1cccc(CO)n1

bond,radicals formed,bond dissociation enthalpy (kcal/mol)
C-H,CC(=O)Oc1[c]ccc(CO)n1 + [H],114.6
C-H,CC(=O)Oc1cc[c]c(CO)n1 + [H],114.4
C-H,CC(=O)Oc1c[c]cc(CO)n1 + [H],112.8
O-H,CC(=O)Oc1cccc(C[O])n1 + [H],106.0
C-O,CC([O])=O + OCc1ccc[c]n1,99.1
C-H,[CH2]C(=O)Oc1cccc(CO)n1 + [H],98.7
C-C,CC(=O)Oc1ccc[c]n1 + [CH2]O,98.4
C-C,[CH3] + O=[C]Oc1cccc(CO)n1,92.9
C-O,[CH2]c1cccc(OC(C)=O)n1 + [OH],84.0
C-H,CC(=O)Oc1cccc([CH]O)n1 + [H],79.3
C-O,C[C]=O + [O]c1cccc(CO)n1,78.6